**Enthalpies of isomers, computed (gas phase, 298.15 K, from a machine-learned potential, ±1 kJ/mol)**

C10H21P:

isomer: relative enthalpy (kJ/mol)
CC[C@@H]1CCC[C@H](P(C)C)C1: 0
CC[C@@H]1CCC[C@@H](P(C)C)C1: 5

C13H21ClN2O2:

C[C@@H]1[C@@H](C#N)N([C@H](C)C(C)(C)C)C[C@@]1(Cl)C(=O)O: 0
C[C@@H](N1C[C@@](Cl)(C(=O)O)[C@@H](C)[C@H]1C#N)C(C)(C)C: 3
C[C@@H](N1C[C@@](Cl)(C(=O)O)[C@@H](C)[C@@H]1C#N)C(C)(C)C: 4
C[C@@H](N1C[C@](Cl)(C(=O)O)[C@@H](C)[C@H]1C#N)C(C)(C)C: 8

C13H22S:

C(=C\[C@@H]1CCSC1)/C1CCCCCC1: 0
C(=C/[C@@H]1CCSC1)/C1CCCCCC1: 5

C5H5ClO4:

O=C(O)C(=O)/C=C/[C@@H](O)Cl: 0
O=C(O)C(=O)/C=C\[C@@H](O)Cl: 6

C7H8N2O4:

CC(=O)Nc1coc(/C(O)=N/O)c1: 0
CC(=O)Nc1coc(/C(O)=N\O)c1: 15

C12H18O2:

OCC[C@H]1CC[C@H](c2ccco2)CC1: 0
OCC[C@H]1CC[C@@H](c2ccco2)CC1: 8